Bond lengths and angles, calculated (gas phase, atoms numbered as in the SMILES, hydrogens last):

**CS[C@]1(C)C[C@H](Br)CC[C@@H]1Cc1cnccn1**

{"bond": "C1-S2", "length_angstrom": 1.798}
{"bond": "S2-C3", "length_angstrom": 1.837}
{"bond": "C3-C4", "length_angstrom": 1.532}
{"bond": "C3-C5", "length_angstrom": 1.540}
{"bond": "C5-C6", "length_angstrom": 1.518}
{"bond": "C6-Br7", "length_angstrom": 1.967}
{"bond": "C6-C8", "length_angstrom": 1.515}
{"bond": "C8-C9", "length_angstrom": 1.519}
{"bond": "C9-C10", "length_angstrom": 1.531}
{"bond": "C10-C11", "length_angstrom": 1.536}
{"bond": "C11-C12", "length_angstrom": 1.499}
{"bond": "C12:C13", "length_angstrom": 1.397}
{"bond": "C13:N14", "length_angstrom": 1.331}
{"bond": "N14:C15", "length_angstrom": 1.334}
{"bond": "C15:C16", "length_angstrom": 1.389}
{"bond": "C16:N17", "length_angstrom": 1.333}
{"bond": "C10-C3", "length_angstrom": 1.550}
{"bond": "N17:C12", "length_angstrom": 1.336}

{"angle": "C1-S2-C3", "value_degrees": 102.8}
{"angle": "S2-C3-C4", "value_degrees": 109.1}
{"angle": "S2-C3-C5", "value_degrees": 113.8}
{"angle": "S2-C3-C10", "value_degrees": 106.8}
{"angle": "C4-C3-C5", "value_degrees": 105.9}
{"angle": "C4-C3-C10", "value_degrees": 112.0}
{"angle": "C5-C3-C10", "value_degrees": 109.2}
{"angle": "C3-C5-C6", "value_degrees": 118.9}
{"angle": "C5-C6-Br7", "value_degrees": 112.9}
{"angle": "C5-C6-C8", "value_degrees": 111.9}
{"angle": "Br7-C6-C8", "value_degrees": 110.2}
{"angle": "C6-C8-C9", "value_degrees": 111.8}
{"angle": "C8-C9-C10", "value_degrees": 111.8}
{"angle": "C9-C10-C11", "value_degrees": 108.7}

**CS[C@]1(C)C[C@@H](Br)CC[C@H]1Cc1cnccn1**

{"bond": "C1-S2", "length_angstrom": 1.802}
{"bond": "S2-C3", "length_angstrom": 1.837}
{"bond": "C3-C4", "length_angstrom": 1.530}
{"bond": "C3-C5", "length_angstrom": 1.538}
{"bond": "C5-C6", "length_angstrom": 1.524}
{"bond": "C6-Br7", "length_angstrom": 1.971}
{"bond": "C6-C8", "length_angstrom": 1.517}
{"bond": "C8-C9", "length_angstrom": 1.520}
{"bond": "C9-C10", "length_angstrom": 1.530}
{"bond": "C10-C11", "length_angstrom": 1.531}
{"bond": "C11-C12", "length_angstrom": 1.499}
{"bond": "C12:C13", "length_angstrom": 1.396}
{"bond": "C13:N14", "length_angstrom": 1.332}
{"bond": "N14:C15", "length_angstrom": 1.333}
{"bond": "C15:C16", "length_angstrom": 1.389}
{"bond": "C16:N17", "length_angstrom": 1.332}
{"bond": "C10-C3", "length_angstrom": 1.540}
{"bond": "N17:C12", "length_angstrom": 1.338}

{"angle": "C1-S2-C3", "value_degrees": 103.8}
{"angle": "S2-C3-C4", "value_degrees": 102.9}
{"angle": "S2-C3-C5", "value_degrees": 107.7}
{"angle": "S2-C3-C10", "value_degrees": 111.5}
{"angle": "C4-C3-C5", "value_degrees": 112.3}
{"angle": "C4-C3-C10", "value_degrees": 112.3}
{"angle": "C5-C3-C10", "value_degrees": 109.8}
{"angle": "C3-C5-C6", "value_degrees": 116.8}
{"angle": "C5-C6-Br7", "value_degrees": 112.3}
{"angle": "C5-C6-C8", "value_degrees": 112.4}
{"angle": "Br7-C6-C8", "value_degrees": 109.8}
{"angle": "C6-C8-C9", "value_degrees": 111.8}
{"angle": "C8-C9-C10", "value_degrees": 111.2}
{"angle": "C9-C10-C11", "value_degrees": 111.0}

**CS[C@]1(C)C[C@@H](Br)CC[C@@H]1Cc1cnccn1**

{"bond": "C1-S2", "length_angstrom": 1.801}
{"bond": "S2-C3", "length_angstrom": 1.837}
{"bond": "C3-C4", "length_angstrom": 1.526}
{"bond": "C3-C5", "length_angstrom": 1.538}
{"bond": "C5-C6", "length_angstrom": 1.514}
{"bond": "C6-Br7", "length_angstrom": 1.958}
{"bond": "C6-C8", "length_angstrom": 1.513}
{"bond": "C8-C9", "length_angstrom": 1.526}
{"bond": "C9-C10", "length_angstrom": 1.529}
{"bond": "C10-C11", "length_angstrom": 1.533}
{"bond": "C11-C12", "length_angstrom": 1.501}
{"bond": "C12:C13", "length_angstrom": 1.396}
{"bond": "C13:N14", "length_angstrom": 1.332}
{"bond": "N14:C15", "length_angstrom": 1.333}
{"bond": "C15:C16", "length_angstrom": 1.390}
{"bond": "C16:N17", "length_angstrom": 1.332}
{"bond": "C10-C3", "length_angstrom": 1.546}
{"bond": "N17:C12", "length_angstrom": 1.337}

{"angle": "C1-S2-C3", "value_degrees": 102.3}
{"angle": "S2-C3-C4", "value_degrees": 110.6}
{"angle": "S2-C3-C5", "value_degrees": 111.2}
{"angle": "S2-C3-C10", "value_degrees": 107.2}
{"angle": "C4-C3-C5", "value_degrees": 108.2}
{"angle": "C4-C3-C10", "value_degrees": 110.9}
{"angle": "C5-C3-C10", "value_degrees": 108.7}
{"angle": "C3-C5-C6", "value_degrees": 112.8}
{"angle": "C5-C6-Br7", "value_degrees": 109.2}
{"angle": "C5-C6-C8", "value_degrees": 111.5}
{"angle": "Br7-C6-C8", "value_degrees": 110.0}
{"angle": "C6-C8-C9", "value_degrees": 109.4}
{"angle": "C8-C9-C10", "value_degrees": 112.0}
{"angle": "C9-C10-C11", "value_degrees": 110.6}

**O=C(N[C@H]1CCSC1)c1ncncc1F**

{"bond": "O1=C2", "length_angstrom": 1.219}
{"bond": "C2-N3", "length_angstrom": 1.347}
{"bond": "N3-C4", "length_angstrom": 1.450}
{"bond": "C4-C5", "length_angstrom": 1.527}
{"bond": "C5-C6", "length_angstrom": 1.525}
{"bond": "C6-S7", "length_angstrom": 1.830}
{"bond": "S7-C8", "length_angstrom": 1.824}
{"bond": "C2-C9", "length_angstrom": 1.509}
{"bond": "C9:N10", "length_angstrom": 1.339}
{"bond": "N10:C11", "length_angstrom": 1.326}
{"bond": "C11:N12", "length_angstrom": 1.334}
{"bond": "N12:C13", "length_angstrom": 1.329}
{"bond": "C13:C14", "length_angstrom": 1.388}
{"bond": "C14-F15", "length_angstrom": 1.324}
{"bond": "C8-C4", "length_angstrom": 1.520}
{"bond": "C14:C9", "length_angstrom": 1.388}

{"angle": "O1-C2-N3", "value_degrees": 124.5}
{"angle": "O1-C2-C9", "value_degrees": 122.3}
{"angle": "N3-C2-C9", "value_degrees": 113.2}
{"angle": "C2-N3-C4", "value_degrees": 121.0}
{"angle": "N3-C4-C5", "value_degrees": 111.3}
{"angle": "N3-C4-C8", "value_degrees": 109.4}
{"angle": "C5-C4-C8", "value_degrees": 105.3}
{"angle": "C4-C5-C6", "value_degrees": 106.4}
{"angle": "C5-C6-S7", "value_degrees": 106.3}
{"angle": "C6-S7-C8", "value_degrees": 93.8}
{"angle": "S7-C8-C4", "value_degrees": 105.6}
{"angle": "C2-C9-N10", "value_degrees": 117.3}
{"angle": "C2-C9-C14", "value_degrees": 123.4}
{"angle": "N10-C9-C14", "value_degrees": 119.2}